Computed heats of reaction (gas phase, 298.15 K, from a machine-learned potential, ±2 kJ/mol)

reaction,type,reaction enthalpy (kJ/mol),ΔG (kJ/mol)
CC(S)CCCO + chlorine (ClCl) ⇌ CC(S)(Cl)CCCO + hydrogen chloride (Cl),chlorination of a saturated carbon,-124,-121
CC(S)CCCO + methane (C) ⇌ CC(C)S + 1-propanol (CCCO),exchange of groups with methane,12,4
CC(S)CCCO ⇌ C=CCC(C)S + water (O),loss of water,32,-12
CC(S)CCCO ⇌ CC(S)CCC=O + hydrogen ([H][H]),loss of hydrogen from the alcohol,64,30
CC(S)CCCO + chlorine (ClCl) ⇌ CC(S)CCC(O)Cl + hydrogen chloride (Cl),chlorination of a saturated carbon,-146,-141
CC(S)CCCc1ccccc1 + chlorine (ClCl) ⇌ CC(S)CCCc1ccc(Cl)cc1 + hydrogen chloride (Cl),chlorination of the aromatic ring,-123,-120
CC(S)CCCc1ccccc1 + chlorine (ClCl) ⇌ CC(S)CC(Cl)Cc1ccccc1 + hydrogen chloride (Cl),chlorination of a saturated carbon,-130,-127
CC(S)CCCc1ccccc1 + methane (C) ⇌ CCCCc1ccccc1 + CCS,exchange of groups with methane,21,8
CC(S)CCCc1ccccc1 + nitric acid (O[N+](=O)[O-]) ⇌ CC(S)CCCc1ccc([N+](=O)[O-])cc1 + water (O),nitration of the aromatic ring with nitric acid,-130,-122
CC(S)CCCc1ccccc1 + chlorine (ClCl) ⇌ CC(S)CCC(Cl)c1ccccc1 + hydrogen chloride (Cl),chlorination of a saturated carbon,-128,-124
CC(S)CCCc1ccccc1 + methane (C) ⇌ ethane (CC) + SCCCCc1ccccc1,exchange of groups with methane,20,13
CC(S)CCCc1ccccc1 + chlorine (ClCl) ⇌ CC(S)CCCc1cccc(Cl)c1 + hydrogen chloride (Cl),chlorination of the aromatic ring,-125,-121
CC(S)CCCc1ccccc1 + nitric acid (O[N+](=O)[O-]) ⇌ CC(S)CCCc1ccccc1[N+](=O)[O-] + water (O),nitration of the aromatic ring with nitric acid,-118,-111
CC(S)CCCl + chlorine (ClCl) ⇌ CC(S)CC(Cl)Cl + hydrogen chloride (Cl),chlorination of a saturated carbon,-114,-112
CC(S)CCCl + chlorine (ClCl) ⇌ CC(S)C(Cl)CCl + hydrogen chloride (Cl),chlorination of a saturated carbon,-122,-119
CC(S)CCCl ⇌ C=CC(C)S + hydrogen chloride (Cl),loss of hydrogen chloride,64,19
CC(S)CCCl + water (O) ⇌ CC(S)CCO + hydrogen chloride (Cl),exchange of chlorine for hydroxyl,26,30
CC(S)CCCl + methane (C) ⇌ CCCCl + CCS,exchange of groups with methane,21,11
CC(S)CCCl + methane (C) ⇌ CCC(C)S + chloromethane (CCl),exchange of groups with methane,22,15
CC(S)CCS + methane (C) ⇌ CCC(C)S + methanethiol (CS),exchange of groups with methane,18,8
CC(S)CCS + chlorine (ClCl) ⇌ CC(S)C(Cl)CS + hydrogen chloride (Cl),chlorination of a saturated carbon,-129,-125
CC(S)CCS + methane (C) ⇌ CC(C)S + CCS,exchange of groups with methane,14,5
CC(S)CCS + chlorine (ClCl) ⇌ SCCC(S)CCl + hydrogen chloride (Cl),chlorination of a saturated carbon,-119,-116
CC(S)CCS(C)(=O)=O + chlorine (ClCl) ⇌ CC(S)CC(Cl)S(C)(=O)=O + hydrogen chloride (Cl),chlorination of a saturated carbon,-111,-107
CC(S)CCS(C)(=O)=O + methane (C) ⇌ ethane (CC) + CS(=O)(=O)CCCS,exchange of groups with methane,18,15
CC(S)CCS(C)(=O)=O + chlorine (ClCl) ⇌ CC(S)C(Cl)CS(C)(=O)=O + hydrogen chloride (Cl),chlorination of a saturated carbon,-122,-119
CC(S)CCS(C)(=O)=O + methane (C) ⇌ CCC(C)S + dimethyl sulfone (CS(C)(=O)=O),exchange of groups with methane,16,6
CCC(C)C=[N+]=[N-] + chlorine (ClCl) ⇌ CCC(C)(Cl)C=[N+]=[N-] + hydrogen chloride (Cl),chlorination of a saturated carbon,-138,-133
CCC(C)C=[N+]=[N-] + water (O) ⇌ CCC(C)CO + nitrogen (N#N),exchange of diazo nitrogen for water,-237,-234
CCC(C)C=[N+]=[N-] + methane (C) ⇌ propane (CCC) + CCC=[N+]=[N-],exchange of groups with methane,20,12
CCC(C)C=[N+]=[N-] + chlorine (ClCl) ⇌ CCC(C=[N+]=[N-])CCl + hydrogen chloride (Cl),chlorination of a saturated carbon,-119,-117